Bonds broken and formed, computed (gas phase, 298.15 K, bond dissociation enthalpies in kJ/mol, ±2 kJ/mol)

OCCC=CC=NCCO + methane, C -> CC=NCCO + C=CCCO
Broken: C-C in OCCC=CC=NCCO 442.1, C-H in methane, C 438.0
Formed: C-C in CC=NCCO 383.3, C-H in C=CCCO 465.8
ΔH = 880.1 - 849.1 = 31.0 kJ/mol